Conformers, calculated (gas phase, atoms numbered as in the SMILES, hydrogens last, ±0.004 eV)

CC(=O)[C@@H]1CC[C@@H](S(N)(=O)=O)[C@H](Cl)[C@H]2CCCO[C@H]2C1

conformer	shape	ΔE (eV)
1	C1-C2-C4-C5 -85°; C6-C7-S8-N9 177°; C7-S8-N9-H30 -100°; C12 on C14 axial; C20 on C19 equatorial	0.000
2	C1-C2-C4-C5 61°; C6-C7-S8-N9 56°; C7-S8-N9-H30 -137°; C12 on C14 axial; C20 on C19 equatorial	0.050
3	C1-C2-C4-C5 59°; C6-C7-S8-N9 176°; C7-S8-N9-H30 -99°; C12 on C14 axial; C20 on C19 equatorial	0.094
4	C1-C2-C4-C5 42°; C6-C7-S8-N9 -173°; C7-S8-N9-H30 134°; C12 on C14 equatorial; C20 on C19 axial	0.126
5	C1-C2-C4-C5 59°; C6-C7-S8-N9 -172°; C7-S8-N9-H30 -99°; C12 on C14 equatorial; C20 on C19 axial	0.132

C=CO[C@@H](/C=C\P(C)C)CCO

conformer	shape	ΔE (eV)
1	C1-C2-O3-C4 2°; C2-O3-C4-C5 157°; O3-C4-C5-C6 -142°; C5-C6-P7-C8 122°; O3-C4-C10-C11 167°	0.000
2	C1-C2-O3-C4 -169°; C2-O3-C4-C5 72°; O3-C4-C5-C6 -125°; C5-C6-P7-C8 140°; O3-C4-C10-C11 56°	0.071
3	C1-C2-O3-C4 4°; C2-O3-C4-C5 79°; O3-C4-C5-C6 -131°; C5-C6-P7-C8 146°; O3-C4-C10-C11 177°	0.081
4	C1-C2-O3-C4 -166°; C2-O3-C4-C5 71°; O3-C4-C5-C6 -127°; C5-C6-P7-C8 136°; O3-C4-C10-C11 -59°	0.114
5	C1-C2-O3-C4 164°; C2-O3-C4-C5 157°; O3-C4-C5-C6 -147°; C5-C6-P7-C8 141°; O3-C4-C10-C11 -63°	0.149

N#CC[C@@H](N)c1ccc(C#N)cc1

conformer	shape	ΔE (eV)
1	C2-C3-C4-N5 61°; C3-C4-N5-H17 -179°; C3-C4-C6-C7 96°	0.000
2	C2-C3-C4-N5 175°; C3-C4-N5-H17 178°; C3-C4-C6-C7 -83°	0.032
3	C2-C3-C4-N5 -60°; C3-C4-N5-H17 180°; C3-C4-C6-C7 99°	0.045
4	C2-C3-C4-N5 -60°; C3-C4-N5-H17 180°; C3-C4-C6-C7 94°	0.069
5	C2-C3-C4-N5 172°; C3-C4-N5-H17 63°; C3-C4-C6-C7 97°	0.088

CN(C)c1cscc1O

conformer	shape	ΔE (eV)
1	C1-N2-C4-C5 101°; C7-C8-O9-H18 165°	0.000
2	C1-N2-C4-C5 -124°; C7-C8-O9-H18 -4°	0.092
3	C1-N2-C4-C5 114°; C7-C8-O9-H18 179°	0.261

CCCNC(=O)OCSC

conformer	shape	ΔE (eV)
1	C1-C2-C3-N4 -178°; C2-C3-N4-C5 77°; C3-N4-C5-O6 7°; N4-C5-O7-C8 176°; C5-O7-C8-S9 -99°	0.000
2	C1-C2-C3-N4 -61°; C2-C3-N4-C5 102°; C3-N4-C5-O6 7°; N4-C5-O7-C8 -175°; C5-O7-C8-S9 100°	0.005
3	C1-C2-C3-N4 -179°; C2-C3-N4-C5 81°; C3-N4-C5-O6 9°; N4-C5-O7-C8 -178°; C5-O7-C8-S9 178°	0.048
4	C1-C2-C3-N4 63°; C2-C3-N4-C5 80°; C3-N4-C5-O6 8°; N4-C5-O7-C8 -178°; C5-O7-C8-S9 180°	0.051
5	C1-C2-C3-N4 179°; C2-C3-N4-C5 -79°; C3-N4-C5-O6 -7°; N4-C5-O7-C8 179°; C5-O7-C8-S9 -179°	0.053

O=C(NOc1ccccc1)NC(F)F

conformer	shape	ΔE (eV)
1	O1-C2-N3-O4 -160°; C2-N3-O4-C5 -118°; N3-O4-C5-C6 3°; O1-C2-N11-C12 1°; C2-N11-C12-F13 114°	0.000
2	O1-C2-N3-O4 -160°; C2-N3-O4-C5 -116°; N3-O4-C5-C6 9°; O1-C2-N11-C12 1°; C2-N11-C12-F13 114°	0.001
3	O1-C2-N3-O4 -158°; C2-N3-O4-C5 78°; N3-O4-C5-C6 -7°; O1-C2-N11-C12 1°; C2-N11-C12-F13 -119°	0.060
4	O1-C2-N3-O4 141°; C2-N3-O4-C5 136°; N3-O4-C5-C6 -172°; O1-C2-N11-C12 160°; C2-N11-C12-F13 112°	0.189